A distorted molecule, calculated positions (Å), relaxed positions (Å), forces (eV/Å, ±0.009) and work on the way back, half of force times distance (eV). Atoms in the order of the SMILES, hydrogens last

CN(C)[C@H]1NC(=O)[C@@H]1C(F)(F)F:

C1: at (-0.015, -1.062, -1.919); relaxed (-0.009, -1.042, -1.838); force (-2.788, 4.256, 3.650); work (0.182)
N2: at (0.872, -0.518, -0.894); relaxed (0.964, -0.366, -0.996); force (1.806, 2.558, -1.707); work (0.365)
C3: at (1.815, -1.429, -0.318); relaxed (1.786, -1.324, -0.275); force (-3.698, 4.324, 9.150); work (0.477)
C4: at (0.402, 0.571, -0.100); relaxed (0.412, 0.614, -0.110); force (0.088, 0.355, -0.678); work (0.011)
N5: at (-0.333, 1.656, -0.852); relaxed (-0.323, 1.685, -0.769); force (1.047, -3.633, 1.849); work (0.029)
C6: at (-1.452, 1.505, -0.094); relaxed (-1.473, 1.559, -0.040); force (1.358, 0.889, -1.459); work (-0.030)
O7: at (-2.413, 2.146, -0.074); relaxed (-2.497, 2.178, -0.003); force (-4.189, 2.447, 0.355); work (0.228)
C8: at (-1.005, 0.345, 0.615); relaxed (-0.901, 0.331, 0.701); force (3.602, -2.888, 4.342); work (0.394)
C9: at (-0.844, 0.425, 2.234); relaxed (-0.793, 0.464, 2.190); force (2.166, 1.949, -2.272); work (0.143)
F10: at (-0.187, 1.610, 2.538); relaxed (-0.247, 1.634, 2.545); force (-1.486, -0.203, -0.411); work (0.041)
F11: at (0.044, -0.427, 2.814); relaxed (-0.013, -0.504, 2.699); force (-1.634, -0.746, -0.876); work (0.126)
F12: at (-2.027, 0.397, 2.769); relaxed (-1.980, 0.374, 2.786); force (-0.176, -0.277, 1.026); work (0.008)
H13: at (-0.513, -1.765, -1.294); relaxed (-0.630, -1.757, -1.281); force (-2.176, -0.809, -0.141); work (0.123)
H14: at (-0.674, -0.168, -2.383); relaxed (-0.658, -0.313, -2.318); force (1.450, -2.501, 1.089); work (0.228)
H15: at (0.416, -1.652, -2.580); relaxed (0.521, -1.593, -2.611); force (2.603, -1.930, -3.419); work (0.133)
H16: at (2.271, -1.884, -1.035); relaxed (2.289, -1.970, -0.991); force (3.010, -3.419, -3.660); work (0.094)
H17: at (2.522, -0.848, 0.538); relaxed (2.542, -0.799, 0.307); force (-1.258, -1.173, -2.928); work (0.297)
H18: at (1.188, -1.984, 0.536); relaxed (1.199, -1.955, 0.406); force (1.428, -0.470, -2.025); work (0.133)
H19: at (1.264, 1.038, 0.482); relaxed (1.217, 0.976, 0.531); force (-1.273, -1.025, -0.319); work (0.054)
H20: at (0.093, 2.326, -1.388); relaxed (-0.011, 2.412, -1.392); force (0.554, 2.110, -1.400); work (0.065)
H21: at (-1.384, -0.647, 0.388); relaxed (-1.397, -0.605, 0.459); force (-0.433, 0.186, -0.166); work (0.001)

Sum of the work: 3.101 eV. Energy above the relaxed shape: 3.170 eV